A relaxed molecule, calculated positions (Å). Atoms in no particular order

atom x y z
O1 -2.724 -2.445 -1.351
C2 0.422 1.082 0.920
C3 -0.267 1.410 -0.376
H4 0.308 2.150 -0.928
H5 -3.394 -3.712 0.059
H6 -1.065 -0.944 0.285
H7 3.054 2.252 0.780
H8 3.041 0.373 -1.638
H9 -1.977 -1.095 -2.668
C10 -1.150 -0.718 -0.770
C11 3.310 1.222 -1.023
H12 2.118 0.143 1.798
C13 1.784 0.446 0.804
H14 0.362 1.164 3.027
H15 1.710 -0.449 0.183
O16 -0.341 0.286 -1.250
H17 -1.268 1.804 -0.185
H18 -3.074 -2.064 0.653
C19 2.783 1.384 0.189
H20 4.016 1.931 -1.430
H21 -1.128 1.817 2.146
C22 -0.146 1.365 2.094
H23 -1.718 -3.165 0.309
C24 -2.721 -2.863 -0.002
C25 -1.935 -1.375 -1.626

SMILES: C=CCC(=C)CO/C=C/OC